Computed geometry of CO[C@H]1SC[C@H](OC(F)(F)F)[C@H]2OCN[C@]12NN, C8H14F3N3O3S (gas phase, Å, at the energy minimum):

32
CO[C@H]1SC[C@H](OC(F)(F)F)[C@H]2OCN[C@]12NN C8H14F3N3O3S
C -0.906 -0.631 0.459
F -2.064 -4.311 -1.737
O -1.400 -2.395 -1.009
N 1.268 0.248 1.292
F -0.127 -3.607 -2.378
H 0.517 -2.046 -0.283
C -1.021 -0.356 2.721
C -0.077 0.590 0.863
C 0.936 3.688 -0.824
O 1.029 2.451 -0.140
H 2.573 0.748 -0.155
H -0.343 -1.056 -2.759
H -0.212 -0.656 3.380
S -0.596 1.074 -1.854
H 1.604 1.055 1.805
H -1.965 -0.322 3.264
H 0.731 3.532 -1.884
C 0.067 -0.620 -1.850
C -1.003 -3.619 -1.358
H 0.147 4.306 -0.389
H 1.893 4.186 -0.706
H 1.146 -0.583 -1.923
H -1.615 1.403 1.902
C -0.338 -1.480 -0.643
N 2.150 -0.091 0.228
H -1.004 2.373 0.042
F -0.405 -4.279 -0.363
H -1.865 -0.249 0.084
C -0.161 1.711 -0.192
O -1.095 -1.330 1.665
N -0.739 0.945 2.122
H 2.874 -0.676 0.620

Rotational constants (GHz): 0.652, 0.263, 0.224